Calculated enthalpies of homolysis of NCN1CCC(S)CC1 (isolated molecules, 298.15 K, ±0.02 eV)

bond: radicals formed, enthalpy of homolysis (eV)
C-S: NCN1CC[CH]CC1 + [SH], 3.261
C-N: [CH2]N + SC1CC[N]CC1, 3.347
C-N: [NH2] + [CH2]N1CCC(S)CC1, 3.494
S-H: NCN1CCC([S])CC1 + [H], 3.808
C-H: NCN1[CH]CC(S)CC1 + [H], 3.969
C-H: N[CH]N1CCC(S)CC1 + [H], 4.002
C-H: NCN1CC[C](S)CC1 + [H], 4.057
N-H: [NH]CN1CCC(S)CC1 + [H], 4.370
C-H: NCN1C[CH]C(S)CC1 + [H], 4.372